# Conformers of O=C(C[C@]1(O)C[C@H](O)CC[C@H]1Sc1cocn1)[C@H]1CCCO1 (calculated, gas phase, atoms numbered as in the SMILES, hydrogens last, ±0.1 kcal/mol)

{"conformer": "1", "shape": "O1-C2-C3-C4 97°; C2-C3-C4-O5 52°; C3-C4-O5-H25 59°; C6-C7-O8-H29 60°; C10-C11-S12-C13 48°; C3 on C4 equatorial; O5 on C4 axial; O8 on C7 equatorial; S12 on C11 equatorial; hydrogen bond O5-H···N17 2.04 Å", "relative_energy_kcal_per_mol": 0.00}
{"conformer": "2", "shape": "O1-C2-C3-C4 24°; C2-C3-C4-O5 175°; C3-C4-O5-H25 71°; C6-C7-O8-H29 175°; C10-C11-S12-C13 48°; C3 on C4 equatorial; O5 on C4 axial; O8 on C7 equatorial; S12 on C11 equatorial; hydrogen bond O5-H···N17 1.94 Å", "relative_energy_kcal_per_mol": 0.38}
{"conformer": "3", "shape": "O1-C2-C3-C4 -35°; C2-C3-C4-O5 61°; C3-C4-O5-H25 -47°; C6-C7-O8-H29 178°; C10-C11-S12-C13 -80°; C3 on C4 equatorial; O5 on C4 axial; O8 on C7 equatorial; S12 on C11 equatorial; hydrogen bond O5-H···O1 1.95 Å", "relative_energy_kcal_per_mol": 0.69}
{"conformer": "4", "shape": "O1-C2-C3-C4 -21°; C2-C3-C4-O5 57°; C3-C4-O5-H25 -51°; C6-C7-O8-H29 64°; C10-C11-S12-C13 -85°; C3 on C4 equatorial; O5 on C4 axial; O8 on C7 equatorial; S12 on C11 equatorial; hydrogen bond O5-H···O1 1.95 Å", "relative_energy_kcal_per_mol": 1.50}
{"conformer": "5", "shape": "O1-C2-C3-C4 -18°; C2-C3-C4-O5 -167°; C3-C4-O5-H25 -53°; C6-C7-O8-H29 60°; C10-C11-S12-C13 -90°; C3 on C4 equatorial; O5 on C4 axial; O8 on C7 equatorial; S12 on C11 equatorial", "relative_energy_kcal_per_mol": 3.21}